Effects of one substituent, calculated (gas phase, 298.15 K, machine-learned potential, ±0.5 kcal/mol):

Bond dissociation enthalpy:

| substituent | molecule | product | bond dissociation enthalpy (kcal/mol) |
| --- | --- | --- | --- |
| 4-nitrophenyl | O=C(CBr)Cc1ccc([N+](=O)[O-])cc1 | O=[C]CBr + [CH2]c1ccc([N+](=O)[O-])cc1 | 70.1 |
| phenyl | O=C(CBr)Cc1ccccc1 | O=[C]CBr + [CH2]c1ccccc1 | 71.7 |
| cyano | N#CCC(=O)CBr | [CH2]C#N + O=[C]CBr | 73.6 |
| dimethylamino | CN(C)CC(=O)CBr | [CH2]N(C)C + O=[C]CBr | 74.8 |
| methylthio | CSCC(=O)CBr | [CH2]SC + O=[C]CBr | 76.4 |
| acetamido | CC(=O)NCC(=O)CBr | [CH2]NC(C)=O + O=[C]CBr | 77.2 |
| methoxy | COCC(=O)CBr | [CH2]OC + O=[C]CBr | 78.5 |
| methoxycarbonyl | COC(=O)CC(=O)CBr | [CH2]C(=O)OC + O=[C]CBr | 78.8 |
| carbamoyl | NC(=O)CC(=O)CBr | [CH2]C(N)=O + O=[C]CBr | 80.2 |
| bromo | O=C(CBr)CBr | O=[C]CBr + [CH2]Br | 80.5 |
| cyclopropyl | O=C(CBr)CC1CC1 | O=[C]CBr + [CH2]C1CC1 | 80.5 |
| acetoxy | CC(=O)OCC(=O)CBr | [CH2]OC(C)=O + O=[C]CBr | 81.4 |
| fluoro | O=C(CF)CBr | O=[C]CBr + [CH2]F | 81.8 |
| tert-butyl | CC(C)(C)CC(=O)CBr | [CH2]C(C)(C)C + O=[C]CBr | 83.0 |
| ethyl | CCCC(=O)CBr | [CH2]CC + O=[C]CBr | 83.7 |
| H | CC(=O)CBr | [CH3] + O=[C]CBr | 83.9 |
| benzyl | O=C(CBr)CCc1ccccc1 | O=[C]CBr + [CH2]Cc1ccccc1 | 84.7 |
| aminomethyl | NCCC(=O)CBr | [CH2]CN + O=[C]CBr | 85.0 |
| carboxymethyl | O=C(O)CCC(=O)CBr | [CH2]CC(=O)O + O=[C]CBr | 85.3 |
| methylsulfonyl | CS(=O)(=O)CC(=O)CBr | [CH2]S(C)(=O)=O + O=[C]CBr | 85.4 |

| substituent | molecule | product | bond dissociation enthalpy (kcal/mol) |
| --- | --- | --- | --- |
| cyano | N#CC(O)(C#N)Cc1ccc(F)cc1 | [C]#N + N#C[C](O)Cc1ccc(F)cc1 | 98.2 |
| methoxycarbonyl | COC(=O)C(O)(C#N)Cc1ccc(F)cc1 | COC(=O)[C](O)Cc1ccc(F)cc1 + [C]#N | 99.1 |
| 2-thienyl | N#CC(O)(Cc1ccc(F)cc1)c1cccs1 | [C]#N + O[C](Cc1ccc(F)cc1)c1cccs1 | 100.0 |
| dihydroxyboryl | N#CC(O)(Cc1ccc(F)cc1)B(O)O | [C]#N + OB(O)[C](O)Cc1ccc(F)cc1 | 104.6 |
| difluoromethyl | N#CC(O)(Cc1ccc(F)cc1)C(F)F | [C]#N + O[C](Cc1ccc(F)cc1)C(F)F | 109.7 |
| H | N#CC(O)Cc1ccc(F)cc1 | [C]#N + O[CH]Cc1ccc(F)cc1 | 114.0 |

Deprotonation enthalpy:

| substituent | molecule | product | deprotonation enthalpy (kcal/mol) |
| --- | --- | --- | --- |
| cyano | N#Cc1cccc2cc(O)[nH]c12 | N#Cc1cccc2cc(O)[n-]c12 | 331.4 |
| carbamoyl | NC(=O)c1cccc2cc(O)[nH]c12 | NC(=O)c1cccc2cc(O)[n-]c12 | 332.3 |
| acetamido | CC(=O)Nc1cccc2cc(O)[nH]c12 | CC(=O)Nc1cccc2cc(O)[n-]c12 | 335.6 |
| nitro | O=[N+]([O-])c1cccc2cc(O)[nH]c12 | O=[N+]([O-])c1cccc2cc(O)[n-]c12 | 335.9 |
| hydroxymethyl | OCc1cccc2cc(O)[nH]c12 | OCc1cccc2cc(O)[n-]c12 | 335.9 |
| hydroxy | Oc1cc2cccc(O)c2[nH]1 | Oc1cc2cccc(O)c2[n-]1 | 336.5 |
| bromo | Oc1cc2cccc(Br)c2[nH]1 | Oc1cc2cccc(Br)c2[n-]1 | 337.2 |
| formyl | O=Cc1cccc2cc(O)[nH]c12 | O=Cc1cccc2cc(O)[n-]c12 | 337.4 |
| chloro | Oc1cc2cccc(Cl)c2[nH]1 | Oc1cc2cccc(Cl)c2[n-]1 | 337.8 |
| vinyl | C=Cc1cccc2cc(O)[nH]c12 | C=Cc1cccc2cc(O)[n-]c12 | 338.5 |
| fluoro | Oc1cc2cccc(F)c2[nH]1 | Oc1cc2cccc(F)c2[n-]1 | 338.7 |
| phenyl | Oc1cc2cccc(-c3ccccc3)c2[nH]1 | Oc1cc2cccc(-c3ccccc3)c2[n-]1 | 338.8 |
| tert-butyl | CC(C)(C)c1cccc2cc(O)[nH]c12 | CC(C)(C)c1cccc2cc(O)[n-]c12 | 339.0 |
| ethynyl | C#Cc1cccc2cc(O)[nH]c12 | C#Cc1cccc2cc(O)[n-]c12 | 339.5 |
| isopropyl | CC(C)c1cccc2cc(O)[nH]c12 | CC(C)c1cccc2cc(O)[n-]c12 | 339.8 |
| amino | Nc1cccc2cc(O)[nH]c12 | Nc1cccc2cc(O)[n-]c12 | 340.1 |
| aminomethyl | NCc1cccc2cc(O)[nH]c12 | NCc1cccc2cc(O)[n-]c12 | 340.1 |
| cyclopropyl | Oc1cc2cccc(C3CC3)c2[nH]1 | Oc1cc2cccc(C3CC3)c2[n-]1 | 341.0 |
| ethyl | CCc1cccc2cc(O)[nH]c12 | CCc1cccc2cc(O)[n-]c12 | 341.0 |
| dimethylamino | CN(C)c1cccc2cc(O)[nH]c12 | CN(C)c1cccc2cc(O)[n-]c12 | 342.3 |